Calculated bond lengths and angles (isolated molecules, atoms numbered as in the SMILES, hydrogens last)

O[C@H](c1c[nH]nn1)[C@@H]1CS[C@@H]2C[C@H]3CN[C@H]3CCC[C@H]12

{"bond": "O1-C2", "length_angstrom": 1.426}
{"bond": "C2-C3", "length_angstrom": 1.494}
{"bond": "C3:C4", "length_angstrom": 1.373}
{"bond": "C4:N5", "length_angstrom": 1.350}
{"bond": "N5:N6", "length_angstrom": 1.339}
{"bond": "N6:N7", "length_angstrom": 1.303}
{"bond": "C2-C8", "length_angstrom": 1.524}
{"bond": "C8-C9", "length_angstrom": 1.527}
{"bond": "C9-S10", "length_angstrom": 1.821}
{"bond": "S10-C11", "length_angstrom": 1.836}
{"bond": "C11-C12", "length_angstrom": 1.528}
{"bond": "C12-C13", "length_angstrom": 1.519}
{"bond": "C13-C14", "length_angstrom": 1.543}
{"bond": "C14-N15", "length_angstrom": 1.479}
{"bond": "N15-C16", "length_angstrom": 1.481}
{"bond": "C16-C17", "length_angstrom": 1.510}
{"bond": "C17-C18", "length_angstrom": 1.522}
{"bond": "C18-C19", "length_angstrom": 1.528}
{"bond": "C19-C20", "length_angstrom": 1.538}
{"bond": "N7:C3", "length_angstrom": 1.363}
{"bond": "C20-C8", "length_angstrom": 1.538}
{"bond": "C20-C11", "length_angstrom": 1.538}
{"bond": "C16-C13", "length_angstrom": 1.556}
{"bond": "O1-H21", "length_angstrom": 0.960}
{"bond": "C2-H22", "length_angstrom": 1.092}
{"bond": "C4-H23", "length_angstrom": 1.074}
{"bond": "N5-H24", "length_angstrom": 1.004}
{"bond": "C8-H25", "length_angstrom": 1.095}
{"bond": "C9-H26", "length_angstrom": 1.091}
{"bond": "C9-H27", "length_angstrom": 1.086}
{"bond": "C11-H28", "length_angstrom": 1.093}
{"bond": "C12-H29", "length_angstrom": 1.093}
{"bond": "C12-H30", "length_angstrom": 1.095}
{"bond": "C13-H31", "length_angstrom": 1.088}
{"bond": "C14-H32", "length_angstrom": 1.091}
{"bond": "C14-H33", "length_angstrom": 1.093}
{"bond": "N15-H34", "length_angstrom": 1.011}
{"bond": "C16-H35", "length_angstrom": 1.099}
{"bond": "C17-H36", "length_angstrom": 1.092}
{"bond": "C17-H37", "length_angstrom": 1.093}
{"bond": "C18-H38", "length_angstrom": 1.093}
{"bond": "C18-H39", "length_angstrom": 1.092}
{"bond": "C19-H40", "length_angstrom": 1.090}
{"bond": "C19-H41", "length_angstrom": 1.091}
{"bond": "C20-H42", "length_angstrom": 1.095}

{"angle": "O1-C2-C3", "value_degrees": 111.2}
{"angle": "O1-C2-C8", "value_degrees": 105.7}
{"angle": "C3-C2-C8", "value_degrees": 111.9}
{"angle": "C2-C3-C4", "value_degrees": 129.7}
{"angle": "C2-C3-N7", "value_degrees": 122.0}
{"angle": "C4-C3-N7", "value_degrees": 108.3}
{"angle": "C3-C4-N5", "value_degrees": 103.7}
{"angle": "C4-N5-N6", "value_degrees": 111.8}
{"angle": "N5-N6-N7", "value_degrees": 106.8}
{"angle": "N6-N7-C3", "value_degrees": 109.3}
{"angle": "C2-C8-C9", "value_degrees": 112.3}
{"angle": "C2-C8-C20", "value_degrees": 116.3}
{"angle": "C9-C8-C20", "value_degrees": 106.1}
{"angle": "C8-C9-S10", "value_degrees": 105.4}

O[C@H](c1cc([C@H](Br)OC(F)(F)F)ncc1Cl)[C@H]1CCCN1

{"bond": "O1-C2", "length_angstrom": 1.404}
{"bond": "C2-C3", "length_angstrom": 1.513}
{"bond": "C3:C4", "length_angstrom": 1.390}
{"bond": "C4:C5", "length_angstrom": 1.389}
{"bond": "C5-C6", "length_angstrom": 1.497}
{"bond": "C6-Br7", "length_angstrom": 1.957}
{"bond": "C6-O8", "length_angstrom": 1.409}
{"bond": "O8-C9", "length_angstrom": 1.351}
{"bond": "C9-F10", "length_angstrom": 1.317}
{"bond": "C9-F11", "length_angstrom": 1.328}
{"bond": "C9-F12", "length_angstrom": 1.336}
{"bond": "C5:N13", "length_angstrom": 1.333}
{"bond": "N13:C14", "length_angstrom": 1.331}
{"bond": "C14:C15", "length_angstrom": 1.389}
{"bond": "C15-Cl16", "length_angstrom": 1.731}
{"bond": "C2-C17", "length_angstrom": 1.540}
{"bond": "C17-C18", "length_angstrom": 1.544}
{"bond": "C18-C19", "length_angstrom": 1.534}
{"bond": "C19-C20", "length_angstrom": 1.520}
{"bond": "C20-N21", "length_angstrom": 1.464}
{"bond": "C15:C3", "length_angstrom": 1.394}
{"bond": "N21-C17", "length_angstrom": 1.471}
{"bond": "O1-H22", "length_angstrom": 0.971}
{"bond": "C2-H23", "length_angstrom": 1.090}
{"bond": "C4-H24", "length_angstrom": 1.079}
{"bond": "C6-H25", "length_angstrom": 1.085}
{"bond": "C14-H26", "length_angstrom": 1.082}
{"bond": "C17-H27", "length_angstrom": 1.093}
{"bond": "C18-H28", "length_angstrom": 1.088}
{"bond": "C18-H29", "length_angstrom": 1.089}
{"bond": "C19-H30", "length_angstrom": 1.087}
{"bond": "C19-H31", "length_angstrom": 1.090}
{"bond": "C20-H32", "length_angstrom": 1.097}
{"bond": "C20-H33", "length_angstrom": 1.088}
{"bond": "N21-H34", "length_angstrom": 1.011}

{"angle": "O1-C2-C3", "value_degrees": 112.0}
{"angle": "O1-C2-C17", "value_degrees": 109.1}
{"angle": "C3-C2-C17", "value_degrees": 110.2}
{"angle": "C2-C3-C4", "value_degrees": 121.4}
{"angle": "C2-C3-C15", "value_degrees": 122.3}
{"angle": "C4-C3-C15", "value_degrees": 116.3}
{"angle": "C3-C4-C5", "value_degrees": 119.3}
{"angle": "C4-C5-C6", "value_degrees": 121.4}
{"angle": "C4-C5-N13", "value_degrees": 124.1}
{"angle": "C6-C5-N13", "value_degrees": 114.5}
{"angle": "C5-C6-Br7", "value_degrees": 109.0}
{"angle": "C5-C6-O8", "value_degrees": 109.3}
{"angle": "Br7-C6-O8", "value_degrees": 110.1}
{"angle": "C6-O8-C9", "value_degrees": 116.2}

O[C@H](c1cc([C@@H](Br)OC(F)(F)F)ncc1Cl)[C@H]1CCCN1

{"bond": "O1-C2", "length_angstrom": 1.411}
{"bond": "C2-C3", "length_angstrom": 1.504}
{"bond": "C3:C4", "length_angstrom": 1.393}
{"bond": "C4:C5", "length_angstrom": 1.385}
{"bond": "C5-C6", "length_angstrom": 1.496}
{"bond": "C6-Br7", "length_angstrom": 1.962}
{"bond": "C6-O8", "length_angstrom": 1.407}
{"bond": "O8-C9", "length_angstrom": 1.352}
{"bond": "C9-F10", "length_angstrom": 1.329}
{"bond": "C9-F11", "length_angstrom": 1.334}
{"bond": "C9-F12", "length_angstrom": 1.316}
{"bond": "C5:N13", "length_angstrom": 1.335}
{"bond": "N13:C14", "length_angstrom": 1.328}
{"bond": "C14:C15", "length_angstrom": 1.393}
{"bond": "C15-Cl16", "length_angstrom": 1.731}
{"bond": "C2-C17", "length_angstrom": 1.536}
{"bond": "C17-C18", "length_angstrom": 1.547}
{"bond": "C18-C19", "length_angstrom": 1.535}
{"bond": "C19-C20", "length_angstrom": 1.526}
{"bond": "C20-N21", "length_angstrom": 1.469}
{"bond": "C15:C3", "length_angstrom": 1.392}
{"bond": "N21-C17", "length_angstrom": 1.475}
{"bond": "O1-H22", "length_angstrom": 0.968}
{"bond": "C2-H23", "length_angstrom": 1.094}
{"bond": "C4-H24", "length_angstrom": 1.080}
{"bond": "C6-H25", "length_angstrom": 1.085}
{"bond": "C14-H26", "length_angstrom": 1.082}
{"bond": "C17-H27", "length_angstrom": 1.091}
{"bond": "C18-H28", "length_angstrom": 1.090}
{"bond": "C18-H29", "length_angstrom": 1.087}
{"bond": "C19-H30", "length_angstrom": 1.089}
{"bond": "C19-H31", "length_angstrom": 1.091}
{"bond": "C20-H32", "length_angstrom": 1.087}
{"bond": "C20-H33", "length_angstrom": 1.092}
{"bond": "N21-H34", "length_angstrom": 1.011}

{"angle": "O1-C2-C3", "value_degrees": 108.0}
{"angle": "O1-C2-C17", "value_degrees": 109.1}
{"angle": "C3-C2-C17", "value_degrees": 111.1}
{"angle": "C2-C3-C4", "value_degrees": 119.1}
{"angle": "C2-C3-C15", "value_degrees": 124.5}
{"angle": "C4-C3-C15", "value_degrees": 116.4}
{"angle": "C3-C4-C5", "value_degrees": 119.4}
{"angle": "C4-C5-C6", "value_degrees": 121.6}
{"angle": "C4-C5-N13", "value_degrees": 123.9}
{"angle": "C6-C5-N13", "value_degrees": 114.4}
{"angle": "C5-C6-Br7", "value_degrees": 108.6}
{"angle": "C5-C6-O8", "value_degrees": 109.7}
{"angle": "Br7-C6-O8", "value_degrees": 110.0}
{"angle": "C6-O8-C9", "value_degrees": 116.0}

O[C@H](c1cc([C@@H](Br)OC(F)(F)F)ncc1Cl)[C@@H]1CCCN1

{"bond": "O1-C2", "length_angstrom": 1.408}
{"bond": "C2-C3", "length_angstrom": 1.502}
{"bond": "C3:C4", "length_angstrom": 1.390}
{"bond": "C4:C5", "length_angstrom": 1.388}
{"bond": "C5-C6", "length_angstrom": 1.497}
{"bond": "C6-Br7", "length_angstrom": 1.962}
{"bond": "C6-O8", "length_angstrom": 1.407}
{"bond": "O8-C9", "length_angstrom": 1.353}
{"bond": "C9-F10", "length_angstrom": 1.334}
{"bond": "C9-F11", "length_angstrom": 1.329}
{"bond": "C9-F12", "length_angstrom": 1.317}
{"bond": "C5:N13", "length_angstrom": 1.332}
{"bond": "N13:C14", "length_angstrom": 1.331}
{"bond": "C14:C15", "length_angstrom": 1.389}
{"bond": "C15-Cl16", "length_angstrom": 1.731}
{"bond": "C2-C17", "length_angstrom": 1.538}
{"bond": "C17-C18", "length_angstrom": 1.544}
{"bond": "C18-C19", "length_angstrom": 1.535}
{"bond": "C19-C20", "length_angstrom": 1.520}
{"bond": "C20-N21", "length_angstrom": 1.463}
{"bond": "C15:C3", "length_angstrom": 1.394}
{"bond": "N21-C17", "length_angstrom": 1.471}
{"bond": "O1-H22", "length_angstrom": 0.968}
{"bond": "C2-H23", "length_angstrom": 1.097}
{"bond": "C4-H24", "length_angstrom": 1.079}
{"bond": "C6-H25", "length_angstrom": 1.084}
{"bond": "C14-H26", "length_angstrom": 1.082}
{"bond": "C17-H27", "length_angstrom": 1.093}
{"bond": "C18-H28", "length_angstrom": 1.089}
{"bond": "C18-H29", "length_angstrom": 1.088}
{"bond": "C19-H30", "length_angstrom": 1.087}
{"bond": "C19-H31", "length_angstrom": 1.089}
{"bond": "C20-H32", "length_angstrom": 1.088}
{"bond": "C20-H33", "length_angstrom": 1.097}
{"bond": "N21-H34", "length_angstrom": 1.011}

{"angle": "O1-C2-C3", "value_degrees": 109.1}
{"angle": "O1-C2-C17", "value_degrees": 109.3}
{"angle": "C3-C2-C17", "value_degrees": 112.1}
{"angle": "C2-C3-C4", "value_degrees": 121.0}
{"angle": "C2-C3-C15", "value_degrees": 122.5}
{"angle": "C4-C3-C15", "value_degrees": 116.4}
{"angle": "C3-C4-C5", "value_degrees": 119.1}
{"angle": "C4-C5-C6", "value_degrees": 121.3}
{"angle": "C4-C5-N13", "value_degrees": 124.2}
{"angle": "C6-C5-N13", "value_degrees": 114.5}
{"angle": "C5-C6-Br7", "value_degrees": 108.5}
{"angle": "C5-C6-O8", "value_degrees": 109.4}
{"angle": "Br7-C6-O8", "value_degrees": 110.4}
{"angle": "C6-O8-C9", "value_degrees": 116.4}